A relaxed molecule: computed positions (Å); atoms in the order of the SMILES, hydrogens last

NC/C=C/C=C/C=C/CCO:

Bonds of each atom but hydrogen, with their lengths:
N1: C2 1.46, H12 1.02, H13 1.01
C2: N1 1.46, C3 1.49, H14 1.09, H15 1.09
C3: C2 1.49, C4 1.35, H16 1.09
C4: C3 1.35, C5 1.44, H17 1.09
C5: C4 1.44, C6 1.35, H18 1.08
C6: C5 1.35, C7 1.45, H19 1.09
C7: C6 1.45, C8 1.34, H20 1.09
C8: C7 1.34, C9 1.49, H21 1.09
C9: C8 1.49, C10 1.53, H22 1.09, H23 1.08
C10: C9 1.53, O11 1.42, H24 1.10, H25 1.08
O11: C10 1.42, H26 0.96

Double bonds: C3=C4, C5=C6, C7=C8

C3=C4 E: C2 and C5 on opposite sides
C5=C6 E: C4 and C7 on opposite sides
C7=C8 E: C6 and C9 on opposite sides

{"atoms": ["N", "C", "C", "C", "C", "C", "C", "C", "C", "C", "O", "H", "H", "H", "H", "H", "H", "H", "H", "H", "H", "H", "H", "H", "H", "H"],
 "positions": [[-1.58, -2.77, -4.6], [-0.98, -3.24, -3.35], [-0.17, -2.22, -2.62], [-0.47, -1.76, -1.39], [0.29, -0.75, -0.69], [-0.01, -0.32, 0.55], [0.76, 0.68, 1.26], [0.48, 1.11, 2.5], [1.25, 2.17, 3.22], [0.45, 3.47, 3.32], [0.19, 4.02, 2.04], [-0.85, -2.53, -5.27], [-2.1, -1.92, -4.43], [-1.78, -3.6, -2.7], [-0.36, -4.11, -3.59], [0.69, -1.81, -3.14], [-1.34, -2.17, -0.88], [1.15, -0.33, -1.2], [-0.87, -0.74, 1.07], [1.62, 1.1, 0.74], [-0.39, 0.7, 3.01], [1.49, 1.84, 4.23], [2.18, 2.37, 2.7], [-0.49, 3.29, 3.86], [1.01, 4.22, 3.86], [-0.18, 3.32, 1.49]]}